**Reaction energies, computed (isolated molecules, 298.15 K, ±0.03 eV)**

reaction: type; ΔH (eV); Gibbs energy of reaction (eV)
CSc1ccc(C(C)=O)cn1 + chlorine (ClCl) = CSc1ccc(C(=O)CCl)cn1 + hydrogen chloride (Cl): chlorination of a saturated carbon; -1.039; -1.007
CSc1ccc(C(F)(F)F)cn1 + chlorine (ClCl) = CSc1cc(Cl)c(C(F)(F)F)cn1 + hydrogen chloride (Cl): chlorination of the aromatic ring; -1.138; -1.106
CSc1ccc(C(F)(F)F)nc1 + chlorine (ClCl) = CSc1cnc(C(F)(F)F)c(Cl)c1 + hydrogen chloride (Cl): chlorination of the aromatic ring; -1.073; -1.041
CSc1ccc(C(N)=O)cn1 + hydrogen peroxide (OO) = CS(=O)c1ccc(C(N)=O)cn1 + water (O): oxidation of the sulfur atom with hydrogen peroxide; -2.075; -2.009
CSc1ccc(C)cn1 + chlorine (ClCl) = CSc1ccc(C)c(Cl)n1 + hydrogen chloride (Cl): chlorination of the aromatic ring; -1.371; -1.330
CSc1ccc(C2CC2)cn1 + hydrogen ([H][H]) = CSc1ccc(C(C)C)cn1: opening of the three-membered ring with hydrogen; -1.596; -1.256
CSc1ccc(C=O)nc1 + methylamine (CN) = CN=Cc1ccc(SC)cn1 + water (O): imine formation with methylamine; -0.257; -0.203
CSc1ccc(CN)cn1 + nitric acid (O[N+](=O)[O-]) = CSc1ncc(CN)cc1[N+](=O)[O-] + water (O): nitration of the aromatic ring with nitric acid; -1.152; -1.062
CSc1ccc(Cc2ccccc2)cn1 + chlorine (ClCl) = CSc1ccc(Cc2cccc(Cl)c2)cn1 + hydrogen chloride (Cl): chlorination of the aromatic ring; -1.278; -1.242
CSc1ccc(F)cn1 + chlorine (ClCl) = Fc1ccc(SCCl)nc1 + hydrogen chloride (Cl): chlorination of a saturated carbon; -1.125; -1.091
CSc1ccc(N)cn1 + chlorine (ClCl) = CSc1cc(Cl)c(N)cn1 + hydrogen chloride (Cl): chlorination of the aromatic ring; -1.309; -1.278